Conformers (computed, isolated molecules, atoms numbered as in the SMILES, hydrogens last, from a machine-learned potential, ±0.4 kJ/mol):

CO/C=C\CC=O

conformer	shape	ΔE (kJ/mol)
1	C1-O2-C3-C4 169°; C3-C4-C5-C6 93°; C4-C5-C6-O7 124°	0.00
2	C1-O2-C3-C4 167°; C3-C4-C5-C6 98°; C4-C5-C6-O7 122°	0.05
3	C1-O2-C3-C4 -166°; C3-C4-C5-C6 148°; C4-C5-C6-O7 3°	0.87
4	C1-O2-C3-C4 -166°; C3-C4-C5-C6 109°; C4-C5-C6-O7 -129°	4.60

COC[C@@H](C=O)/C=C/C(C)C

conformer	shape	ΔE (kJ/mol)
1	C1-O2-C3-C4 180°; O2-C3-C4-C5 173°; C3-C4-C5-O6 6°; C3-C4-C7-C8 126°; C7-C8-C9-C10 116°	0.00
2	C1-O2-C3-C4 -180°; O2-C3-C4-C5 -60°; C3-C4-C5-O6 -90°; C3-C4-C7-C8 125°; C7-C8-C9-C10 119°	1.29
3	C1-O2-C3-C4 -180°; O2-C3-C4-C5 55°; C3-C4-C5-O6 102°; C3-C4-C7-C8 110°; C7-C8-C9-C10 -116°	1.99
4	C1-O2-C3-C4 -180°; O2-C3-C4-C5 -61°; C3-C4-C5-O6 -90°; C3-C4-C7-C8 124°; C7-C8-C9-C10 122°	2.24
5	C1-O2-C3-C4 176°; O2-C3-C4-C5 -61°; C3-C4-C5-O6 -76°; C3-C4-C7-C8 127°; C7-C8-C9-C10 4°	2.41

COC[C@@H](C=O)/C=C\C(C)C

conformer	shape	ΔE (kJ/mol)
1	C1-O2-C3-C4 179°; O2-C3-C4-C5 171°; C3-C4-C5-O6 5°; C3-C4-C7-C8 106°; C7-C8-C9-C10 130°	0.00
2	C1-O2-C3-C4 178°; O2-C3-C4-C5 171°; C3-C4-C5-O6 5°; C3-C4-C7-C8 121°; C7-C8-C9-C10 -117°	0.66
3	C1-O2-C3-C4 -179°; O2-C3-C4-C5 56°; C3-C4-C5-O6 99°; C3-C4-C7-C8 83°; C7-C8-C9-C10 116°	1.92
4	C1-O2-C3-C4 170°; O2-C3-C4-C5 -72°; C3-C4-C5-O6 -18°; C3-C4-C7-C8 147°; C7-C8-C9-C10 -121°	2.96
5	C1-O2-C3-C4 175°; O2-C3-C4-C5 -70°; C3-C4-C5-O6 -22°; C3-C4-C7-C8 -85°; C7-C8-C9-C10 -120°	3.69

COC[C@@H](C=O)/C=C/C1CC1

conformer	shape	ΔE (kJ/mol)
1	C1-O2-C3-C4 180°; O2-C3-C4-C5 175°; C3-C4-C5-O6 4°; C3-C4-C7-C8 131°; C7-C8-C9-C10 91°	0.00
2	C1-O2-C3-C4 178°; O2-C3-C4-C5 -60°; C3-C4-C5-O6 -84°; C3-C4-C7-C8 124°; C7-C8-C9-C10 19°	1.26
3	C1-O2-C3-C4 -179°; O2-C3-C4-C5 54°; C3-C4-C5-O6 93°; C3-C4-C7-C8 109°; C7-C8-C9-C10 -91°	1.58
4	C1-O2-C3-C4 -177°; O2-C3-C4-C5 56°; C3-C4-C5-O6 75°; C3-C4-C7-C8 106°; C7-C8-C9-C10 17°	1.84
5	C1-O2-C3-C4 -67°; O2-C3-C4-C5 -171°; C3-C4-C5-O6 4°; C3-C4-C7-C8 133°; C7-C8-C9-C10 -36°	6.48